Calculated bonds broken and formed (isolated molecules, 298.15 K, bond dissociation enthalpies in kJ/mol, ±2 kJ/mol)

CC(C)CNC(=O)NCCl + chlorine (ClCl) -> hydrogen chloride (Cl) + CC(CCl)CNC(=O)NCCl: ΔH -124.1 kJ/mol
  broken: H-C in CC(C)CNC(=O)NCCl 425.9, Cl-Cl in chlorine (ClCl) 242.0
  formed: H-Cl in hydrogen chloride (Cl) 431.1, C-Cl in CC(CCl)CNC(=O)NCCl 360.9

CC(C)CNC(=O)NCS(C)(=O)=O + hydrogen ([H][H]) -> CS(=O)(=O)CNC=O + CC(C)CN: ΔH 27.0 kJ/mol
  broken: C-N in CC(C)CNC(=O)NCS(C)(=O)=O 406.3, H-H in hydrogen ([H][H]) 435.4
  formed: C-H in CS(=O)(=O)CNC=O 400.1, N-H in CC(C)CN 414.6